Tautomers, calculated (isolated molecules, 298.15 K, ±0.3 to 1 kcal/mol):

{"tautomer_a": "O=NCC1CCCO1", "tautomer_b": "ON=CC1CCCO1", "delta_h_a_to_b_kcal_per_mol": -14.7, "delta_g_a_to_b_kcal_per_mol": -14.9}
{"tautomer_a": "O=NCC1CCCOC1", "tautomer_b": "ON=CC1CCCOC1", "delta_h_a_to_b_kcal_per_mol": -15.3, "delta_g_a_to_b_kcal_per_mol": -15.1}
{"tautomer_a": "O=NCC1CCN1", "tautomer_b": "ON=CC1CCN1", "delta_h_a_to_b_kcal_per_mol": -15.3, "delta_g_a_to_b_kcal_per_mol": -14.9}
{"tautomer_a": "O=NCC1CCNCC1", "tautomer_b": "ON=CC1CCNCC1", "delta_h_a_to_b_kcal_per_mol": -15.3, "delta_g_a_to_b_kcal_per_mol": -15.1}
{"tautomer_a": "O=NCC1CCNCN1", "tautomer_b": "ON=CC1CCNCN1", "delta_h_a_to_b_kcal_per_mol": -18.0, "delta_g_a_to_b_kcal_per_mol": -17.7}
{"tautomer_a": "O=NCC1CCNO1", "tautomer_b": "ON=CC1CCNO1", "delta_h_a_to_b_kcal_per_mol": -15.7, "delta_g_a_to_b_kcal_per_mol": -15.2}
{"tautomer_a": "O=NCC1CCOC1", "tautomer_b": "ON=CC1CCOC1", "delta_h_a_to_b_kcal_per_mol": -15.8, "delta_g_a_to_b_kcal_per_mol": -15.0}
{"tautomer_a": "O=NCC1CCc2cc(C(F)(F)F)c(C(O)c3nnon3)cc21", "tautomer_b": "ON=CC1CCc2cc(C(F)(F)F)c(C(O)c3nnon3)cc21", "delta_h_a_to_b_kcal_per_mol": -15.7, "delta_g_a_to_b_kcal_per_mol": -15.1}